Geometry (computed, isolated molecules, Å, at the energy minimum)

**O=[N+]([O-])c1snnc1F, C2FN3O2S**

Rotational constants (GHz): 2.208, 1.512, 0.897

9
O=[N+]([O-])c1snnc1F
O 1.6562 0.9459 -1.6431
N 1.4529 0.2490 -0.6568
O 2.2881 -0.3646 -0.0176
C 0.0860 0.1565 -0.2242
S -1.1852 0.9521 -1.0011
N -2.3030 0.3346 0.0689
N -1.7742 -0.4315 0.9711
C -0.4389 -0.5484 0.8300
F 0.2181 -1.2935 1.6727

**CP(C)[C@]1(F)CCC[C@@H](Br)N1, C7H14BrFNP**

Rotational constants (GHz): 1.272, 0.420, 0.372

25
CP(C)[C@]1(F)CCC[C@@H](Br)N1
C 1.3726 2.6379 -0.2423
P 0.5018 1.4398 -1.3256
C -1.1169 2.3041 -1.4437
C 0.0457 0.1587 -0.0363
F -0.4614 0.8047 1.1203
C 1.2627 -0.6322 0.4121
C 0.8597 -1.8263 1.2679
C -0.1064 -2.7004 0.4848
C -1.3119 -1.9042 0.0352
Br -2.5411 -1.6535 1.6274
N -0.9507 -0.6922 -0.5965
H 2.3502 2.2497 0.0388
H 0.7992 2.8663 0.6542
H 1.5328 3.5520 -0.8138
H -1.8223 1.7323 -2.0459
H -0.9511 3.2492 -1.9603
H -1.5437 2.5055 -0.4617
H 1.7944 -0.9709 -0.4796
H 1.9191 0.0413 0.9614
H 1.7424 -2.3994 1.5489
H 0.3823 -1.4802 2.1852
H -0.4374 -3.5593 1.0629
H 0.3859 -3.0680 -0.4206
H -1.9598 -2.4711 -0.6225
H -1.7463 -0.1835 -0.9502